Computed forces (±0.2 kcal/mol/Å), one bond to hydrogen stretched or pressed. Atoms in the order of the SMILES, hydrogens last

molecule                   bond    relaxed length (Å)  length (Å)  force on H, away from its neighbour (kcal/mol/Å)  energy above the relaxed shape (kcal/mol)
C=C[C@@H](N/C=C/F)C(C)=O   C1–H12  1.080               0.951       155.1                                             8.9
C=C(C)[C@@H]1N[C@H]1P(C)C  N5–H16  1.015               1.320       -114.1                                            24.2